# Computed reaction enthalpies from bond strengths (isolated molecules, 298.15 K, bond dissociation enthalpies in kcal/mol, machine-learned potential, ±0.5 kcal/mol)

O=CNC(=S)NCF + C -> CNCF + O=CNC=S: ΔH 21.7 kcal/mol
  broken: N-C in O=CNC(=S)NCF 94.5, C-H in C 104.7
  formed: N-C in CNCF 84.9, C-H in O=CNC=S 92.6